## Calculated conformers of CS(=O)(=O)[C@@H]1CC[C@@H]2CCNC[C@@]2(B(O)O)C1 (isolated molecules, atoms numbered as in the SMILES, hydrogens last, machine-learned potential, ±0.4 kJ/mol)

| conformer | shape | relative energy (kJ/mol) |
| --- | --- | --- |
| 1 | C1-S2-C5-C6 -64°; C12-C13-B14-O15 -30°; C13-B14-O15-H34 0°; C13-B14-O16-H35 -179°; hydrogen bond O15-H···N11 1.85 Å | 0.0 |
| 2 | C1-S2-C5-C6 -77°; C12-C13-B14-O15 88°; C13-B14-O15-H34 28°; C13-B14-O16-H35 177°; S2 on C5 axial; C9 on C8 equatorial; C12 on C13 equatorial; B14 on C13 axial; C7 on C8 equatorial; B14 on C13 axial; C17 on C13 equatorial; hydrogen bond O15-H···O3 2.02 Å | 7.1 |
| 3 | C1-S2-C5-C6 -61°; C12-C13-B14-O15 68°; C13-B14-O15-H34 174°; C13-B14-O16-H35 -176°; S2 on C5 axial; C9 on C8 equatorial; C12 on C13 equatorial; B14 on C13 axial; C7 on C8 equatorial; B14 on C13 axial; C17 on C13 equatorial | 20.2 |
| 4 | C1-S2-C5-C6 54°; C12-C13-B14-O15 58°; C13-B14-O15-H34 -5°; C13-B14-O16-H35 179° | 22.2 |
| 5 | C1-S2-C5-C6 180°; C12-C13-B14-O15 -123°; C13-B14-O15-H34 179°; C13-B14-O16-H35 179° | 27.1 |